## Reaction enthalpies from bond strengths, calculated (gas phase, 298.15 K, bond dissociation enthalpies in kJ/mol, machine-learned potential, ±2 kJ/mol)

C[Si](C)(C)CCCCl + Br -> C[Si](C)(C)CCCBr + Cl: ΔH -9.3 kJ/mol
  broken: C-Cl in C[Si](C)(C)CCCCl 358.5, Br-H in Br 364.7
  formed: C-Br in C[Si](C)(C)CCCBr 301.4, Cl-H in Cl 431.1

C=NCC(=O)OC + BrBr -> Br + COC(=O)CN=CBr: ΔH -70.1 kJ/mol
  broken: H-C in C=NCC(=O)OC 407.8, Br-Br in BrBr 192.5
  formed: H-Br in Br 364.7, C-Br in COC(=O)CN=CBr 305.7